Conformers, calculated (gas phase, atoms numbered as in the SMILES, hydrogens last, from a machine-learned potential, ±0.4 kJ/mol):

**Nc1c(/C(=N\O)B(O)O)csc1F**

conformer: shape | energy above the lowest (kJ/mol)
1: H14-N1-C2-C3 -177°; C2-C3-C4-N5 -142°; C4-N5-O6-H16 176°; C3-C4-B7-O8 161°; C4-B7-O8-H17 2°; hydrogen bond O8-H···N5 2.21 Å | 0.00
2: H14-N1-C2-C3 -52°; C2-C3-C4-N5 116°; C4-N5-O6-H16 -179°; C3-C4-B7-O8 -11°; C4-B7-O8-H17 180° | 11.46
3: H14-N1-C2-C3 -176°; C2-C3-C4-N5 53°; C4-N5-O6-H16 176°; C3-C4-B7-O8 -16°; C4-B7-O8-H17 179°; hydrogen bond N1-H···O6 2.10 Å | 26.16
4: H14-N1-C2-C3 176°; C2-C3-C4-N5 154°; C4-N5-O6-H16 -177°; C3-C4-B7-O8 119°; C4-B7-O8-H17 175° | 31.01

**Nc1c(C(=O)Nc2cccc(C(F)F)c2)nc(Cl)nc1C(F)(F)F**

1: H25-N1-C2-C3 2°; C2-C3-C4-O5 -1°; C3-C4-N6-C7 -179°; C4-N6-C7-C8 178°; C10-C11-C12-F13 56°; hydrogen bond N1-H···O5 1.91 Å; hydrogen bond N6-H···N16 2.08 Å | 0.00
2: H25-N1-C2-C3 6°; C2-C3-C4-O5 0°; C3-C4-N6-C7 -180°; C4-N6-C7-C8 1°; C10-C11-C12-F13 156°; hydrogen bond N1-H···O5 1.90 Å; hydrogen bond N6-H···N16 2.08 Å | 0.98
3: H25-N1-C2-C3 -172°; C2-C3-C4-O5 -1°; C3-C4-N6-C7 -179°; C4-N6-C7-C8 179°; C10-C11-C12-F13 -18°; hydrogen bond N1-H···O5 1.90 Å; hydrogen bond N6-H···N16 2.08 Å | 1.20
4: H25-N1-C2-C3 168°; C2-C3-C4-O5 -1°; C3-C4-N6-C7 179°; C4-N6-C7-C8 0°; C10-C11-C12-F13 175°; hydrogen bond N1-H···O5 1.90 Å; hydrogen bond N6-H···N16 2.08 Å | 1.31

**Nc1c(C(=O)O)ccnc1/C=N/O**

1: H14-N1-C2-C3 0°; C2-C3-C4-O5 0°; C3-C4-O6-H16 180°; N9-C10-C11-N12 -180°; C11-N12-O13-H20 -179°; hydrogen bond N1-H···O5 1.94 Å; hydrogen bond N1-H···N12 1.96 Å | 0.00
2: H14-N1-C2-C3 -180°; C2-C3-C4-O5 -180°; C3-C4-O6-H16 -180°; N9-C10-C11-N12 180°; C11-N12-O13-H20 179°; hydrogen bond N1-H···N12 1.93 Å | 12.77
3: H14-N1-C2-C3 8°; C2-C3-C4-O5 -17°; C3-C4-O6-H16 -8°; N9-C10-C11-N12 -179°; C11-N12-O13-H20 -180°; hydrogen bond N1-H···O5 1.93 Å; hydrogen bond N1-H···N12 1.96 Å | 25.42
4: H14-N1-C2-C3 178°; C2-C3-C4-O5 159°; C3-C4-O6-H16 4°; N9-C10-C11-N12 -176°; C11-N12-O13-H20 -178°; hydrogen bond N1-H···N12 1.95 Å | 33.02

**Nc1c(C(=O)O)ccnc1/C=N\O**

1: H14-N1-C2-C3 -9°; C2-C3-C4-O5 1°; C3-C4-O6-H16 -180°; N9-C10-C11-N12 7°; C11-N12-O13-H20 -5°; hydrogen bond N1-H···O5 1.92 Å; hydrogen bond O13-H···N9 1.73 Å | 0.00
2: H14-N1-C2-C3 154°; C2-C3-C4-O5 0°; C3-C4-O6-H16 -180°; N9-C10-C11-N12 -135°; C11-N12-O13-H20 176°; hydrogen bond N1-H···O13 1.95 Å; hydrogen bond N1-H···O5 1.93 Å | 0.83
3: H14-N1-C2-C3 -156°; C2-C3-C4-O5 -175°; C3-C4-O6-H16 180°; N9-C10-C11-N12 9°; C11-N12-O13-H20 -5°; hydrogen bond O13-H···N9 1.73 Å | 12.92
4: H14-N1-C2-C3 -14°; C2-C3-C4-O5 -180°; C3-C4-O6-H16 180°; N9-C10-C11-N12 133°; C11-N12-O13-H20 -176°; hydrogen bond N1-H···O13 1.94 Å | 12.99

**Nc1c(C(=O)O)nc2cccnc2c1/C=N/O**

1: H18-N1-C2-C3 -180°; C2-C3-C4-O5 -1°; C3-C4-O6-H20 0°; C13-C14-C15-N16 -179°; C15-N16-O17-H25 -179°; hydrogen bond N1-H···N16 1.95 Å; hydrogen bond N1-H···O5 1.92 Å; hydrogen bond O6-H···N7 1.92 Å | 0.00
2: H18-N1-C2-C3 -180°; C2-C3-C4-O5 1°; C3-C4-O6-H20 -180°; C13-C14-C15-N16 179°; C15-N16-O17-H25 180°; hydrogen bond N1-H···N16 1.94 Å; hydrogen bond N1-H···O5 1.90 Å | 19.73

**Nc1c([C@@H](O)Sc2cscn2)c(SCC(F)F)nn1C=O**

1: H22-N1-C2-C3 166°; C2-C3-C4-O5 -26°; C3-C4-O5-H25 176°; C3-C4-S6-C7 171°; C4-S6-C7-C8 -148°; hydrogen bond N1-H···O21 2.11 Å; hydrogen bond N1-H···O5 2.18 Å; hydrogen bond O5-H···N11 1.95 Å | 0.00
2: H22-N1-C2-C3 29°; C2-C3-C4-O5 -180°; C3-C4-O5-H25 71°; C3-C4-S6-C7 -52°; C4-S6-C7-C8 133°; hydrogen bond N1-H···O21 2.09 Å; hydrogen bond O5-H···N11 2.02 Å | 5.46
3: H22-N1-C2-C3 19°; C2-C3-C4-O5 -27°; C3-C4-O5-H25 175°; C3-C4-S6-C7 171°; C4-S6-C7-C8 -146°; hydrogen bond N1-H···O5 2.19 Å; hydrogen bond N1-H···O21 2.11 Å; hydrogen bond O5-H···N11 1.95 Å | 10.77
4: H22-N1-C2-C3 166°; C2-C3-C4-O5 -26°; C3-C4-O5-H25 176°; C3-C4-S6-C7 171°; C4-S6-C7-C8 -147°; hydrogen bond N1-H···O21 2.11 Å; hydrogen bond N1-H···O5 2.18 Å; hydrogen bond O5-H···N11 1.95 Å | 11.41
5: H22-N1-C2-C3 165°; C2-C3-C4-O5 10°; C3-C4-O5-H25 76°; C3-C4-S6-C7 -53°; C4-S6-C7-C8 132°; hydrogen bond N1-H···O21 2.09 Å; hydrogen bond N1-H···O5 2.18 Å; hydrogen bond O5-H···N11 1.99 Å | 12.59